**Conformers (computed, isolated molecules, atoms numbered as in the SMILES, hydrogens last, ±0.1 kcal/mol)**

**CC(C)/C=C\C=N/c1ccccc1**

| conformer | shape | ΔE (kcal/mol) |
| --- | --- | --- |
| 1 | C1-C2-C4-C5 -119°; C4-C5-C6-N7 -180°; C6-N7-C8-C9 93° | 0.00 |
| 2 | C1-C2-C4-C5 -117°; C4-C5-C6-N7 -58°; C6-N7-C8-C9 130° | 1.94 |
| 3 | C1-C2-C4-C5 64°; C4-C5-C6-N7 -180°; C6-N7-C8-C9 92° | 3.19 |
| 4 | C1-C2-C4-C5 7°; C4-C5-C6-N7 179°; C6-N7-C8-C9 93° | 3.52 |

**CC(C)/C=C\C=N\c1ccccc1**

| conformer | shape | ΔE (kcal/mol) |
| --- | --- | --- |
| 1 | C1-C2-C4-C5 118°; C4-C5-C6-N7 -179°; C6-N7-C8-C9 -43° | 0.00 |
| 2 | C1-C2-C4-C5 -119°; C4-C5-C6-N7 -180°; C6-N7-C8-C9 92° | 1.44 |
| 3 | C1-C2-C4-C5 63°; C4-C5-C6-N7 -179°; C6-N7-C8-C9 -41° | 3.03 |
| 4 | C1-C2-C4-C5 9°; C4-C5-C6-N7 180°; C6-N7-C8-C9 43° | 3.34 |
| 5 | C1-C2-C4-C5 64°; C4-C5-C6-N7 180°; C6-N7-C8-C9 92° | 4.54 |

**CC(=O)Oc1ccc([Si](C)(C)C)cc1**

| conformer | shape | ΔE (kcal/mol) |
| --- | --- | --- |
| 1 | C1-C2-O4-C5 180°; C2-O4-C5-C6 119°; C7-C8-Si9-C10 -179° | 0.00 |
| 2 | C1-C2-O4-C5 -1°; C2-O4-C5-C6 93°; C7-C8-Si9-C10 -2° | 3.65 |

**COCCSCC=O**

| conformer | shape | ΔE (kcal/mol) |
| --- | --- | --- |
| 1 | C1-O2-C3-C4 180°; O2-C3-C4-S5 -53°; C3-C4-S5-C6 -47°; C4-S5-C6-C7 81°; S5-C6-C7-O8 -132° | 0.00 |
| 2 | C1-O2-C3-C4 82°; O2-C3-C4-S5 -178°; C3-C4-S5-C6 76°; C4-S5-C6-C7 66°; S5-C6-C7-O8 -104° | 0.23 |
| 3 | C1-O2-C3-C4 -176°; O2-C3-C4-S5 79°; C3-C4-S5-C6 -60°; C4-S5-C6-C7 80°; S5-C6-C7-O8 19° | 0.26 |
| 4 | C1-O2-C3-C4 -64°; O2-C3-C4-S5 -44°; C3-C4-S5-C6 -50°; C4-S5-C6-C7 -64°; S5-C6-C7-O8 103° | 0.31 |
| 5 | C1-O2-C3-C4 -177°; O2-C3-C4-S5 -176°; C3-C4-S5-C6 -95°; C4-S5-C6-C7 67°; S5-C6-C7-O8 -115° | 0.34 |

18
COCCSCC=O conformer 1, 0.00 kcal/mol
C 1.4198 -0.4788 1.7957
O 0.9692 0.4635 0.8435
C 1.0905 -0.0366 -0.4631
C 0.5891 0.9913 -1.4537
S -1.0750 1.6380 -1.1539
C -1.9971 0.1202 -0.8407
C -1.8218 -0.3708 0.5745
O -1.5599 -1.5157 0.8543
H 2.4735 -0.7240 1.6331
H 0.8249 -1.3945 1.7469
H 1.3042 -0.0246 2.7753
H 0.5338 -0.9760 -0.5620
H 2.1414 -0.2563 -0.6925
H 1.2254 1.8752 -1.4305
H 0.6346 0.5644 -2.4558
H -1.7511 -0.6679 -1.5509
H -3.0458 0.3951 -0.9735
H -1.9559 0.3975 1.3532

18
COCCSCC=O conformer 2, 0.23 kcal/mol
C 1.0551 -0.3630 2.2899
O 1.4839 -1.3050 1.3269
C 0.6292 -1.3647 0.2074
C 0.9259 -0.2533 -0.7891
S -0.1943 -0.2782 -2.2071
C -1.6859 0.4210 -1.4466
C -1.3721 1.8435 -1.0940
O -1.1405 2.2106 0.0343
H 1.7527 -0.4188 3.1198
H 0.0497 -0.6045 2.6464
H 1.0478 0.6560 1.8976
H 0.7928 -2.3306 -0.2669
H -0.4163 -1.3189 0.5309
H 1.9241 -0.3852 -1.2041
H 0.8849 0.7265 -0.3159
H -1.9906 -0.1393 -0.5667
H -2.4562 0.3678 -2.2146
H -1.2904 2.5362 -1.9481

18
COCCSCC=O conformer 3, 0.26 kcal/mol
C 2.0940 -0.4770 0.4272
O 0.7244 -0.3159 0.7330
C -0.0536 -1.3413 0.1444
C -1.5128 -1.0556 0.4243
S -2.2838 0.1894 -0.6335
C -1.2606 1.6192 -0.2714
C 0.0741 1.6752 -0.9796
O 0.3733 1.0561 -1.9676
H 2.4590 -1.4474 0.7752
H 2.6352 0.3128 0.9406
H 2.2628 -0.3955 -0.6496
H 0.1293 -1.3821 -0.9341
H 0.2277 -2.3052 0.5863
H -1.6333 -0.7791 1.4721
H -2.1006 -1.9556 0.2440
H -1.0904 1.7084 0.8013
H -1.8285 2.4998 -0.5839
H 0.7838 2.3936 -0.5285

18
COCCSCC=O conformer 4, 0.31 kcal/mol
C 1.9880 -1.5204 -0.8165
O 0.6041 -1.5266 -0.5447
C -0.0718 -0.4319 -1.1121
C 0.3453 0.9330 -0.5710
S 0.5307 1.0185 1.2258
C -1.0393 0.2938 1.7580
C -2.1253 1.2187 1.2957
O -2.8229 1.0017 0.3327
H 2.1751 -1.4267 -1.8912
H 2.4988 -0.7099 -0.2912
H 2.3858 -2.4685 -0.4669
H -1.1296 -0.5931 -0.9164
H 0.0712 -0.4183 -2.2002
H 1.3233 1.2330 -0.9474
H -0.3793 1.6723 -0.9134
H -0.9881 0.2679 2.8457
H -1.1602 -0.7103 1.3591
H -2.2058 2.1669 1.8542

**OB(O)Cc1cccc([C@@H]2CO2)c1**

| conformer | shape | ΔE (kcal/mol) |
| --- | --- | --- |
| 1 | H14-O1-B2-O3 180°; O1-B2-O3-H15 0°; O1-B2-C4-C5 -5°; B2-C4-C5-C6 -90°; C8-C9-C10-C11 -131° | 0.00 |
| 2 | H14-O1-B2-O3 180°; O1-B2-O3-H15 -180°; O1-B2-C4-C5 -174°; B2-C4-C5-C6 -76°; C8-C9-C10-C11 50° | 2.34 |
| 3 | H14-O1-B2-O3 180°; O1-B2-O3-H15 180°; O1-B2-C4-C5 -178°; B2-C4-C5-C6 94°; C8-C9-C10-C11 49° | 2.37 |
| 4 | H14-O1-B2-O3 179°; O1-B2-O3-H15 -180°; O1-B2-C4-C5 7°; B2-C4-C5-C6 102°; C8-C9-C10-C11 50° | 2.38 |
| 5 | H14-O1-B2-O3 1°; O1-B2-O3-H15 2°; O1-B2-C4-C5 38°; B2-C4-C5-C6 101°; C8-C9-C10-C11 -132° | 4.89 |

**COCCCO**

| conformer | shape | ΔE (kcal/mol) |
| --- | --- | --- |
| 1 | C1-O2-C3-C4 180°; O2-C3-C4-C5 -60°; C3-C4-C5-O6 72°; C4-C5-O6-H16 -45°; hydrogen bond O6-H···O2 1.99 Å | 0.00 |
| 2 | C1-O2-C3-C4 -76°; O2-C3-C4-C5 -60°; C3-C4-C5-O6 67°; C4-C5-O6-H16 -50°; hydrogen bond O6-H···O2 2.02 Å | 1.08 |
| 3 | C1-O2-C3-C4 178°; O2-C3-C4-C5 48°; C3-C4-C5-O6 50°; C4-C5-O6-H16 -76° | 1.58 |
| 4 | C1-O2-C3-C4 178°; O2-C3-C4-C5 -65°; C3-C4-C5-O6 -65°; C4-C5-O6-H16 173° | 1.60 |
| 5 | C1-O2-C3-C4 178°; O2-C3-C4-C5 61°; C3-C4-C5-O6 175°; C4-C5-O6-H16 174° | 2.32 |

16
COCCCO conformer 1, 0.00 kcal/mol
C 2.2443 -0.4969 0.4626
O 0.8674 -0.2299 0.6069
C 0.3938 0.6554 -0.3947
C -1.0847 0.8976 -0.1849
C -1.9150 -0.3735 -0.2656
O -1.7343 -1.2225 0.8509
H 2.8287 0.4234 0.5465
H 2.4558 -0.9622 -0.5042
H 2.5296 -1.1769 1.2594
H 0.9546 1.5955 -0.3460
H 0.5685 0.2107 -1.3828
H -1.2471 1.3721 0.7838
H -1.4214 1.5934 -0.9569
H -1.6798 -0.9022 -1.1978
H -2.9743 -0.1226 -0.2897
H -0.7862 -1.2615 1.0127

16
COCCCO conformer 2, 1.08 kcal/mol
C 1.0920 -1.5337 -0.8503
O 0.4060 -0.3673 -1.2616
C 0.7037 0.7607 -0.4470
C 0.0019 0.7413 0.9022
C -1.5119 0.7135 0.7721
O -1.9901 -0.4984 0.2174
H 0.7590 -1.8765 0.1311
H 0.8775 -2.3040 -1.5850
H 2.1699 -1.3541 -0.8216
H 1.7886 0.8362 -0.3179
H 0.3692 1.6258 -1.0201
H 0.3295 -0.1114 1.4990
H 0.2984 1.6443 1.4421
H -1.9756 0.8031 1.7526
H -1.8408 1.5696 0.1710
H -1.4773 -0.6491 -0.5841

16
COCCCO conformer 3, 1.58 kcal/mol
C 0.0349 2.3144 0.2775
O 0.1223 1.0357 -0.3073
C -0.7881 0.1283 0.2858
C -0.6814 -1.2045 -0.4246
C 0.7625 -1.6602 -0.5837
O 1.4888 -1.6051 0.6353
H 0.2564 2.2758 1.3488
H 0.7644 2.9492 -0.2167
H -0.9635 2.7410 0.1439
H -0.5471 0.0122 1.3486
H -1.8080 0.5224 0.2181
H -1.2451 -1.9408 0.1502
H -1.1350 -1.1350 -1.4150
H 0.7905 -2.6983 -0.9086
H 1.2562 -1.0546 -1.3444
H 1.6923 -0.6806 0.7920

16
COCCCO conformer 4, 1.60 kcal/mol
C 2.3662 -0.2748 -0.6138
O 1.0271 -0.6569 -0.4154
C 0.4641 -0.0123 0.7098
C -0.9857 -0.4280 0.8192
C -1.8194 0.0533 -0.3474
O -1.8414 1.4773 -0.3054
H 2.9807 -0.5185 0.2587
H 2.4470 0.7992 -0.8069
H 2.7379 -0.8226 -1.4749
H 1.0127 -0.2997 1.6144
H 0.5391 1.0740 0.5961
H -1.0407 -1.5163 0.8698
H -1.4032 -0.0270 1.7440
H -2.8336 -0.3457 -0.2657
H -1.3796 -0.2976 -1.2826
H -2.2714 1.7956 -1.0998